## Calculated isomers of C11H17NO2 (gas phase, 298.15 K, ±3 kJ/mol)

| isomer | relative enthalpy (kJ/mol) |
| --- | --- |
| CC(C)[C@H](O)[C@H](O)Cc1ccncc1 | 0.0 |
| CCO[C@H](O)[C@H](CN)c1ccccc1 | 10.3 |
| CCC[C@](N)(O)c1ccc(OC)cc1 | 12.0 |
| CC(C)[C@]1(CO)CCc2ocnc2C1 | 19.4 |
| CC(C)CC(=O)N(C)Cc1ccco1 | 32.4 |
| CC(C)(C)CN(C=O)Cc1ccco1 | 32.6 |
| CC(=O)c1oc(C(C)C)cc1N(C)C | 67.2 |
| C#C[C@H]1CC[C@H](CN)C[C@@H]1OC(C)=O | 101.4 |